Reaction enthalpies from bond strengths (computed, isolated molecules, 298.15 K, bond dissociation enthalpies in kJ/mol, from a machine-learned potential, ±2 kJ/mol)

C#Cc1nc(C(=O)O)c[nH]1 + S (hydrogen sulfide) -> O=C(O)c1c[nH]c(S)n1 + C#C (acetylene); broken C-C in C#Cc1nc(C(=O)O)c[nH]1 601, S-H in S (hydrogen sulfide) 380; formed C-S in O=C(O)c1c[nH]c(S)n1 386, C-H in C#C (acetylene) 557; ΔH 981 - 943 = 38 kJ/mol

C#Cc1nc(C(C)C)c[nH]1 + S (hydrogen sulfide) -> CC(C)S + C#Cc1ncc[nH]1; broken C-C in C#Cc1nc(C(C)C)c[nH]1 451, S-H in S (hydrogen sulfide) 380; formed C-S in CC(C)S 308, C-H in C#Cc1ncc[nH]1 492; ΔH 831 - 800 = 31 kJ/mol